# Computed isomers (gas phase, 298.15 K)

## C7H10O2 (±0.008 eV)

| isomer | ΔH relative to the lowest isomer listed (eV) |
| --- | --- |
| C=C[C@@H]1CO[C@H](C=O)C1 | 0.007 |
| C=C[C@@H]1CO[C@@H](C=O)C1 | 0.000 |

## C15H26FN3O4 (±0.014 eV)

| isomer | ΔH relative to the lowest isomer listed (eV) |
| --- | --- |
| O=C(N[C@@H]1CN[C@]2(F)[C@@H]1C[C@@H](CO)[C@@H]2NO)[C@@H]1CCCCOC1 | 0.473 |
| O=C(N[C@@H]1CN[C@@]2(F)[C@@H]1C[C@@H](CO)[C@@H]2NO)[C@@H]1CCCCOC1 | 0.275 |
| O=C(N[C@@H]1CN[C@@]2(F)[C@@H]1C[C@@H](CO)[C@H]2NO)[C@@H]1CCCCOC1 | 0.117 |
| O=C(N[C@@H]1CN[C@@]2(F)[C@@H]1C[C@@H](CO)[C@H]2NO)[C@H]1CCCCOC1 | 0.000 |

## C7H8N2O (±0.02 eV)

| isomer | ΔH relative to the lowest isomer listed (eV) |
| --- | --- |
| O[N@@]1C[C@@H]1c1ccncc1 | 2.015 |
| c1coc([C@@H]2CCN=N2)c1 | 1.203 |
| N[C@@H]1O[C@H]1c1ccncc1 | 0.473 |
| C=C(/C=C/CC#N)C(N)=O | 0.000 |

## C11H10BNO4 (±0.012 eV)

| isomer | ΔH relative to the lowest isomer listed (eV) |
| --- | --- |
| N#Cc1ccc([C@@H]2COC(=O)[C@@H]2B(O)O)cc1 | 0.004 |
| N#Cc1ccc([C@@H]2COC(=O)[C@H]2B(O)O)cc1 | 0.000 |